Computed geometry and vibrations (gas phase, Å, at the energy minimum)

N#Cc1ccc([C@@H](NC(F)(F)F)C(=O)O)cc1, C10H7F3N2O2:

24
C10H7F3N2O2
C 1.12 0.64 0.63
O -1.85 1.32 1.90
H 2.25 -0.22 -2.97
C -2.39 -2.06 1.16
H 3.13 1.32 0.93
F -2.39 -2.88 2.20
C 0.62 -0.23 -1.56
H -1.78 -0.54 -0.70
C 2.42 0.89 0.24
N -1.22 -1.29 1.16
C -1.21 -0.22 0.17
C 4.18 0.84 -1.47
H -1.07 -0.92 2.10
C 0.21 0.08 -0.27
O -2.29 1.84 -0.24
C 1.92 0.02 -1.97
C 2.83 0.58 -1.06
N 5.27 1.05 -1.80
H -0.08 -0.66 -2.26
C -1.83 1.05 0.73
H 0.80 0.89 1.63
F -3.54 -1.35 1.22
F -2.48 -2.78 0.04
H -2.62 2.65 0.18

Frequencies (harmonic, cm-1): 9, 28, 43, 59, 76, 99, 130, 145, 188, 218, 276, 308, 348, 404, 438, 446, 467, 511, 548, 558, 568, 587, 623, 642, 660, 680, 706, 750, 765, 792, 847, 856, 886, 925, 954, 980, 994, 1042, 1129, 1140, 1150, 1170, 1202, 1222, 1232, 1246, 1272, 1311, 1333, 1343, 1375, 1410, 1450, 1535, 1549, 1617, 1661, 1818, 2283, 3116, 3185, 3190, 3212, 3213, 3534, 3762
Zero-point energy: 103.2 kcal/mol
Entropy at 298.15 K (vibrations below 60 cm^-1 counted as 60): 522.8 J/(mol K)
Rotational constants (GHz): 0.930, 0.234, 0.214

C=C[C@@H]1CCC[C@@H](NS(=O)(=O)c2cnc(OC)o2)N1, C11H17N3O4S:

36
C11H17N3O4S
S -1.80 -0.86 -1.62
C 0.92 1.26 -2.35
C -3.63 0.18 0.25
C -3.27 -1.12 1.86
H 2.67 0.00 2.06
H 3.41 1.73 -1.19
H 5.05 1.01 0.42
O -2.41 -1.54 0.92
H 1.10 2.33 -2.24
C 4.47 0.71 1.27
H -4.02 -2.03 4.81
H 0.23 1.11 -3.18
O -2.30 0.21 -2.43
H 0.35 -1.30 -1.58
C -4.16 -1.36 3.97
H -0.62 1.40 -0.85
C 2.25 0.55 -2.58
N 1.17 0.93 0.04
H -5.17 -1.44 3.58
H 0.71 0.66 0.90
O -1.86 -2.22 -2.05
H 2.22 -0.90 -0.26
H 4.07 0.12 -1.49
H -4.07 0.97 -0.33
N -4.02 -0.11 1.55
C 2.43 0.17 -0.11
C 3.21 0.29 1.16
H 4.95 0.75 2.24
C -2.66 -0.68 -0.13
H 2.74 0.96 -3.46
N -0.26 -0.60 -1.19
O -3.21 -1.80 2.98
H 2.07 -0.51 -2.79
C 0.26 0.78 -1.06
H -3.96 -0.33 4.24
C 3.15 0.68 -1.35

Frequencies (harmonic, cm-1): 12, 23, 44, 68, 74, 100, 113, 127, 145, 156, 169, 226, 239, 252, 289, 298, 305, 330, 373, 382, 423, 432, 465, 505, 509, 538, 564, 570, 627, 635, 646, 688, 731, 758, 773, 828, 875, 889, 896, 942, 946, 955, 964, 968, 989, 996, 1018, 1048, 1077, 1078, 1086, 1105, 1146, 1155, 1177, 1185, 1191, 1210, 1228, 1234, 1237, 1268, 1297, 1314, 1328, 1332, 1354, 1368, 1376, 1394, 1407, 1412, 1421, 1458, 1460, 1474, 1484, 1494, 1497, 1508, 1510, 1513, 1602, 1646, 1699, 2905, 3015, 3040, 3056, 3068, 3087, 3092, 3096, 3114, 3132, 3154, 3159, 3191, 3245, 3288, 3520, 3589
Zero-point energy: 183.5 kcal/mol
Entropy at 298.15 K (vibrations below 60 cm^-1 counted as 60): 583.5 J/(mol K)
Rotational constants (GHz): 0.508, 0.207, 0.162

CN(C)[C@@H]1C[C@@H](C[C@@H](Cl)[C@H](C(=O)O)c2ncnc(Cl)n2)CCCS1, C15H22Cl2N4O2S:

46
C15H22Cl2N4O2S
H 1.23 -3.52 -1.41
C 0.28 -1.52 3.00
Cl -0.96 3.09 -2.87
H 2.17 -3.16 1.98
C 1.40 1.19 -0.18
H -0.63 0.22 0.71
C -0.04 5.19 1.18
H 0.01 -4.80 -1.42
N -1.13 4.93 1.88
C -0.05 3.22 0.12
H 0.87 -1.18 3.85
O 1.98 0.35 -0.84
C -1.32 -0.65 -1.15
H -2.15 0.80 -2.48
C -0.68 -2.93 -2.24
H 1.04 -1.60 -0.24
N 1.06 -1.35 1.78
H -2.13 1.33 -0.81
H -2.32 -1.09 -1.20
C 0.60 2.29 -0.86
N 0.55 4.41 0.29
H -1.71 -1.13 0.92
H -2.53 3.45 2.17
H 0.31 1.15 -2.63
S -0.21 -3.46 0.49
H 2.91 -1.89 0.97
H -1.74 -3.18 -2.08
Cl 0.70 6.72 1.45
H 1.33 2.89 -1.41
C 0.32 -1.70 0.57
C -0.86 -0.77 0.33
C -1.64 3.73 1.62
H 2.88 -1.72 2.73
C -1.54 0.82 -1.57
H -0.42 -3.29 -3.24
C 0.17 -3.73 -1.26
H 0.55 -1.15 -2.17
H 1.47 0.28 1.48
H -0.86 -1.03 -3.18
C 2.33 -2.08 1.87
C -0.33 1.68 -1.93
O 1.38 1.23 1.14
H -0.00 -2.56 3.16
N -1.15 2.83 0.77
H -0.62 -0.91 2.95
C -0.51 -1.41 -2.22

Frequencies (harmonic, cm-1): 19, 31, 50, 66, 90, 95, 110, 116, 133, 143, 157, 162, 166, 183, 208, 220, 232, 244, 249, 258, 271, 289, 310, 321, 348, 356, 367, 390, 409, 436, 452, 458, 488, 509, 526, 531, 570, 616, 674, 681, 710, 713, 741, 776, 789, 806, 827, 837, 855, 877, 890, 916, 937, 941, 972, 990, 998, 1007, 1013, 1033, 1042, 1063, 1077, 1085, 1115, 1125, 1136, 1145, 1160, 1175, 1202, 1213, 1221, 1230, 1237, 1246, 1259, 1281, 1289, 1298, 1303, 1305, 1314, 1320, 1334, 1338, 1360, 1366, 1386, 1391, 1402, 1405, 1415, 1424, 1443, 1466, 1466, 1468, 1482, 1486, 1493, 1504, 1507, 1514, 1516, 1524, 1529, 1576, 1593, 1767, 2801, 3002, 3015, 3019, 3020, 3026, 3038, 3054, 3062, 3065, 3078, 3084, 3098, 3099, 3100, 3113, 3116, 3128, 3129, 3133, 3141, 3196
Zero-point energy: 234.6 kcal/mol
Entropy at 298.15 K (vibrations below 60 cm^-1 counted as 60): 667.7 J/(mol K)
Rotational constants (GHz): 0.342, 0.118, 0.101

CN(C)[C@@H]1C[C@H](C[C@@H](Cl)[C@@H](C(=O)O)c2ncnc(Cl)n2)CCCS1, C15H22Cl2N4O2S:

46
C15H22Cl2N4O2S
C -0.73 0.85 -5.23
H 0.35 1.22 4.37
H -1.69 1.22 3.00
H -2.00 -0.31 1.19
Cl -2.60 0.38 -1.42
H 1.89 4.02 -2.47
C 0.68 -4.46 2.27
H -1.58 2.06 0.70
H -0.75 -2.35 2.43
C 0.20 -2.13 1.94
H -1.14 -0.38 3.42
H 1.99 0.30 1.99
C 0.75 2.67 -1.85
H 2.46 0.43 3.66
O 0.95 3.82 -2.52
H 0.93 -0.60 0.59
O 1.63 2.07 -1.29
H 1.48 -4.35 3.01
Cl 0.11 -0.37 -6.08
C 0.42 1.06 3.29
N 0.64 -3.36 1.32
C -0.99 0.08 1.33
C -0.02 -1.03 0.90
H -0.26 0.24 -1.37
H 2.11 -4.22 0.14
H 0.16 1.74 0.59
H -0.27 -4.52 2.79
C -0.83 1.30 0.43
C 1.63 0.17 3.00
N -1.67 1.51 -5.90
C -1.06 2.02 -3.36
H 0.61 2.04 2.84
S 1.35 -1.59 3.33
C -0.95 1.02 -1.05
C 1.90 -3.25 0.60
H 1.82 -2.51 -0.19
H -1.32 3.09 -1.56
C -2.27 2.46 -5.18
N -0.37 1.05 -3.97
C -0.71 2.26 -1.91
H 0.84 -5.39 1.72
H 2.74 -2.99 1.25
N -2.01 2.76 -3.91
H -0.43 -1.54 0.03
H -3.04 3.03 -5.68
C -0.91 0.49 2.81

Frequencies (harmonic, cm-1): 14, 19, 27, 35, 47, 56, 61, 85, 91, 106, 118, 159, 163, 182, 193, 218, 222, 240, 245, 257, 282, 287, 304, 314, 332, 371, 382, 399, 416, 433, 434, 445, 458, 503, 532, 542, 554, 602, 629, 651, 656, 695, 708, 728, 749, 762, 791, 814, 835, 861, 881, 906, 948, 957, 971, 994, 1006, 1012, 1014, 1046, 1065, 1072, 1084, 1096, 1108, 1116, 1129, 1149, 1156, 1166, 1177, 1181, 1188, 1215, 1218, 1226, 1246, 1251, 1264, 1283, 1291, 1304, 1318, 1320, 1324, 1346, 1351, 1363, 1373, 1384, 1391, 1397, 1405, 1412, 1420, 1440, 1447, 1468, 1471, 1478, 1490, 1491, 1498, 1501, 1513, 1523, 1526, 1582, 1586, 1820, 2973, 2984, 3024, 3028, 3031, 3038, 3040, 3051, 3064, 3069, 3076, 3081, 3085, 3089, 3091, 3092, 3114, 3120, 3131, 3132, 3202, 3764
Zero-point energy: 233.9 kcal/mol
Entropy at 298.15 K (vibrations below 60 cm^-1 counted as 60): 696.5 J/(mol K)
Rotational constants (GHz): 0.310, 0.099, 0.089

C#CC/C=C/N(C)COc1ccccc1, C13H15NO:

30
C13H15NO
H 0.85 -3.54 0.93
H 2.15 -1.46 1.22
C -0.27 4.80 0.27
H -0.89 -1.80 -0.89
H 2.65 -2.60 -0.05
H 3.09 -0.90 -0.17
C -0.01 2.70 1.43
C 0.00 -2.12 -0.37
C -1.25 -4.09 0.55
H 0.49 2.32 -1.91
C 0.85 0.04 -0.90
H -0.50 4.55 2.39
H 0.01 0.11 -1.60
H 0.03 4.72 -1.85
C -3.41 -3.18 -0.73
C -2.44 -3.59 -0.15
O 0.52 0.73 0.31
C -0.28 4.06 1.45
H -4.28 -2.82 -1.22
H -1.04 -5.10 0.19
C 0.28 2.79 -0.96
C 0.27 2.06 0.22
H -1.49 -4.19 1.61
C 2.31 -1.59 0.15
H -0.02 2.12 2.34
N 1.12 -1.32 -0.62
C -0.03 -3.22 0.39
H -0.47 5.86 0.28
C 0.01 4.16 -0.93
H 1.74 0.51 -1.34

Frequencies (harmonic, cm-1): 20, 38, 44, 66, 105, 138, 174, 189, 211, 242, 258, 262, 325, 336, 400, 418, 471, 478, 516, 526, 618, 623, 640, 651, 677, 703, 765, 781, 831, 849, 882, 898, 930, 954, 975, 977, 997, 1002, 1019, 1048, 1058, 1089, 1105, 1118, 1153, 1171, 1195, 1239, 1254, 1258, 1273, 1328, 1340, 1353, 1362, 1394, 1411, 1422, 1462, 1483, 1491, 1493, 1522, 1526, 1536, 1635, 1653, 1727, 2176, 3012, 3027, 3028, 3056, 3084, 3091, 3134, 3178, 3183, 3189, 3190, 3204, 3211, 3219, 3463
Zero-point energy: 156.6 kcal/mol
Entropy at 298.15 K (vibrations below 60 cm^-1 counted as 60): 511.5 J/(mol K)
Rotational constants (GHz): 1.083, 0.257, 0.233

CS[C@@]12CCc3c[nH]cc3C[C@@H]1C[C@@H](CCCc1nc[nH]n1)C2, C18H26N4S:

49
C18H26N4S
H -0.50 2.51 1.47
C -6.10 -2.62 -1.79
H 4.04 1.36 0.21
C 1.34 1.62 0.79
C 3.92 -1.60 -1.16
H 1.41 0.80 -1.19
H -0.67 -0.95 1.52
H -2.78 1.77 0.25
H 2.96 4.13 0.01
C -3.28 -0.56 -1.24
C -0.87 0.79 0.19
C 3.45 -0.62 -0.33
H 2.06 2.42 -1.05
S 2.27 2.76 1.88
N -5.10 -3.45 -2.13
C 2.89 -1.26 0.81
H -2.33 0.98 1.74
C 2.26 -0.56 1.97
H 0.35 -1.02 0.10
H 0.67 0.70 2.56
C -2.32 0.86 0.65
H -5.14 -4.40 -2.45
C -0.10 2.08 0.55
H -3.60 0.37 -1.72
C -4.27 -1.62 -1.57
C 3.45 0.86 -0.56
H 2.75 -3.45 1.25
H -7.14 -2.91 -1.82
C 1.08 0.34 1.61
H 3.93 1.07 -1.52
H 2.78 5.02 1.53
N -3.91 -2.82 -2.00
N 3.66 -2.82 -0.57
N -5.62 -1.46 -1.42
C -3.18 -0.34 0.27
H -4.18 -0.21 0.67
H 4.41 -1.54 -2.12
H 1.91 -1.31 2.69
H -2.32 -0.84 -1.66
H -2.78 -1.25 0.73
C 2.34 4.26 0.89
H -0.86 0.67 -0.89
H -0.18 2.84 -0.24
C -0.06 -0.35 0.85
H 1.34 4.59 0.60
C 2.04 1.44 -0.56
H 3.90 -3.71 -0.96
C 3.03 -2.62 0.63
H 3.01 0.04 2.49

Frequencies (harmonic, cm-1): 14, 21, 30, 35, 47, 65, 83, 98, 116, 146, 159, 176, 192, 221, 235, 261, 283, 291, 320, 333, 348, 370, 387, 407, 425, 433, 451, 465, 522, 534, 589, 602, 631, 639, 664, 679, 695, 712, 715, 742, 751, 775, 790, 818, 839, 845, 860, 868, 869, 898, 914, 936, 956, 971, 974, 985, 993, 999, 1000, 1023, 1037, 1057, 1064, 1080, 1085, 1093, 1106, 1112, 1118, 1132, 1141, 1168, 1180, 1185, 1209, 1221, 1224, 1245, 1266, 1272, 1284, 1288, 1293, 1309, 1316, 1322, 1327, 1339, 1351, 1354, 1360, 1371, 1373, 1382, 1382, 1397, 1403, 1412, 1433, 1473, 1477, 1479, 1482, 1485, 1486, 1486, 1490, 1496, 1497, 1498, 1507, 1508, 1566, 1573, 1631, 3001, 3007, 3022, 3026, 3027, 3031, 3032, 3039, 3043, 3045, 3048, 3057, 3063, 3066, 3074, 3080, 3086, 3091, 3113, 3130, 3140, 3255, 3259, 3268, 3684, 3701
Zero-point energy: 266.5 kcal/mol
Entropy at 298.15 K (vibrations below 60 cm^-1 counted as 60): 642.7 J/(mol K)
Rotational constants (GHz): 0.356, 0.117, 0.096